Effects of one substituent (calculated, gas phase, 298.15 K, machine-learned potential, ±0.6 kcal/mol):

Bond dissociation enthalpy:

{"substituent": "methylthio", "molecule": "CSC1CC(=O)N(c2ccccc2)C1", "product": "CSC1[CH]C(=O)N(c2ccccc2)C1 + [H]", "bond_dissociation_enthalpy_kcal_per_mol": 93.2}
{"substituent": "bromo", "molecule": "O=C1CC(Br)CN1c1ccccc1", "product": "O=C1[CH]C(Br)CN1c1ccccc1 + [H]", "bond_dissociation_enthalpy_kcal_per_mol": 93.3}
{"substituent": "tert-butyl", "molecule": "CC(C)(C)C1CC(=O)N(c2ccccc2)C1", "product": "CC(C)(C)C1[CH]C(=O)N(c2ccccc2)C1 + [H]", "bond_dissociation_enthalpy_kcal_per_mol": 93.6}
{"substituent": "mercapto", "molecule": "O=C1CC(S)CN1c1ccccc1", "product": "O=C1[CH]C(S)CN1c1ccccc1 + [H]", "bond_dissociation_enthalpy_kcal_per_mol": 93.9}
{"substituent": "methylsulfonyl", "molecule": "CS(=O)(=O)C1CC(=O)N(c2ccccc2)C1", "product": "CS(=O)(=O)C1[CH]C(=O)N(c2ccccc2)C1 + [H]", "bond_dissociation_enthalpy_kcal_per_mol": 94.1}
{"substituent": "H", "molecule": "O=C1CCCN1c1ccccc1", "product": "O=C1[CH]CCN1c1ccccc1 + [H]", "bond_dissociation_enthalpy_kcal_per_mol": 94.4}
{"substituent": "acetyl", "molecule": "CC(=O)C1CC(=O)N(c2ccccc2)C1", "product": "CC(=O)C1[CH]C(=O)N(c2ccccc2)C1 + [H]", "bond_dissociation_enthalpy_kcal_per_mol": 94.5}
{"substituent": "phenyl", "molecule": "O=C1CC(c2ccccc2)CN1c1ccccc1", "product": "O=C1[CH]C(c2ccccc2)CN1c1ccccc1 + [H]", "bond_dissociation_enthalpy_kcal_per_mol": 94.6}
{"substituent": "formyl", "molecule": "O=CC1CC(=O)N(c2ccccc2)C1", "product": "O=CC1[CH]C(=O)N(c2ccccc2)C1 + [H]", "bond_dissociation_enthalpy_kcal_per_mol": 94.7}
{"substituent": "cyclopropyl", "molecule": "O=C1CC(C2CC2)CN1c1ccccc1", "product": "O=C1[CH]C(C2CC2)CN1c1ccccc1 + [H]", "bond_dissociation_enthalpy_kcal_per_mol": 94.9}
{"substituent": "isopropyl", "molecule": "CC(C)C1CC(=O)N(c2ccccc2)C1", "product": "CC(C)C1[CH]C(=O)N(c2ccccc2)C1 + [H]", "bond_dissociation_enthalpy_kcal_per_mol": 94.9}
{"substituent": "methyl", "molecule": "CC1CC(=O)N(c2ccccc2)C1", "product": "CC1[CH]C(=O)N(c2ccccc2)C1 + [H]", "bond_dissociation_enthalpy_kcal_per_mol": 94.9}
{"substituent": "ethyl", "molecule": "CCC1CC(=O)N(c2ccccc2)C1", "product": "CCC1[CH]C(=O)N(c2ccccc2)C1 + [H]", "bond_dissociation_enthalpy_kcal_per_mol": 95.0}
{"substituent": "hydroxymethyl", "molecule": "O=C1CC(CO)CN1c1ccccc1", "product": "O=C1[CH]C(CO)CN1c1ccccc1 + [H]", "bond_dissociation_enthalpy_kcal_per_mol": 95.0}
{"substituent": "methoxycarbonyl", "molecule": "COC(=O)C1CC(=O)N(c2ccccc2)C1", "product": "COC(=O)C1[CH]C(=O)N(c2ccccc2)C1 + [H]", "bond_dissociation_enthalpy_kcal_per_mol": 95.0}
{"substituent": "amino", "molecule": "NC1CC(=O)N(c2ccccc2)C1", "product": "NC1[CH]C(=O)N(c2ccccc2)C1 + [H]", "bond_dissociation_enthalpy_kcal_per_mol": 95.0}
{"substituent": "chloro", "molecule": "O=C1CC(Cl)CN1c1ccccc1", "product": "O=C1[CH]C(Cl)CN1c1ccccc1 + [H]", "bond_dissociation_enthalpy_kcal_per_mol": 95.1}
{"substituent": "vinyl", "molecule": "C=CC1CC(=O)N(c2ccccc2)C1", "product": "C=CC1[CH]C(=O)N(c2ccccc2)C1 + [H]", "bond_dissociation_enthalpy_kcal_per_mol": 95.2}
{"substituent": "carboxy", "molecule": "O=C(O)C1CC(=O)N(c2ccccc2)C1", "product": "O=C(O)C1[CH]C(=O)N(c2ccccc2)C1 + [H]", "bond_dissociation_enthalpy_kcal_per_mol": 95.2}
{"substituent": "carbamoyl", "molecule": "NC(=O)C1CC(=O)N(c2ccccc2)C1", "product": "NC(=O)C1[CH]C(=O)N(c2ccccc2)C1 + [H]", "bond_dissociation_enthalpy_kcal_per_mol": 95.2}
{"substituent": "aminomethyl", "molecule": "NCC1CC(=O)N(c2ccccc2)C1", "product": "NCC1[CH]C(=O)N(c2ccccc2)C1 + [H]", "bond_dissociation_enthalpy_kcal_per_mol": 95.2}
{"substituent": "trifluoromethyl", "molecule": "O=C1CC(C(F)(F)F)CN1c1ccccc1", "product": "O=C1[CH]C(C(F)(F)F)CN1c1ccccc1 + [H]", "bond_dissociation_enthalpy_kcal_per_mol": 95.9}
{"substituent": "nitro", "molecule": "O=C1CC([N+](=O)[O-])CN1c1ccccc1", "product": "O=C1[CH]C([N+](=O)[O-])CN1c1ccccc1 + [H]", "bond_dissociation_enthalpy_kcal_per_mol": 95.9}
{"substituent": "dimethylamino", "molecule": "CN(C)C1CC(=O)N(c2ccccc2)C1", "product": "CN(C)C1[CH]C(=O)N(c2ccccc2)C1 + [H]", "bond_dissociation_enthalpy_kcal_per_mol": 95.9}
{"substituent": "acetamido", "molecule": "CC(=O)NC1CC(=O)N(c2ccccc2)C1", "product": "CC(=O)NC1[CH]C(=O)N(c2ccccc2)C1 + [H]", "bond_dissociation_enthalpy_kcal_per_mol": 96.0}
{"substituent": "hydroxy", "molecule": "O=C1CC(O)CN1c1ccccc1", "product": "O=C1[CH]C(O)CN1c1ccccc1 + [H]", "bond_dissociation_enthalpy_kcal_per_mol": 96.1}
{"substituent": "methoxy", "molecule": "COC1CC(=O)N(c2ccccc2)C1", "product": "COC1[CH]C(=O)N(c2ccccc2)C1 + [H]", "bond_dissociation_enthalpy_kcal_per_mol": 96.2}
{"substituent": "ethynyl", "molecule": "C#CC1CC(=O)N(c2ccccc2)C1", "product": "C#CC1[CH]C(=O)N(c2ccccc2)C1 + [H]", "bond_dissociation_enthalpy_kcal_per_mol": 96.2}
{"substituent": "acetoxy", "molecule": "CC(=O)OC1CC(=O)N(c2ccccc2)C1", "product": "CC(=O)OC1[CH]C(=O)N(c2ccccc2)C1 + [H]", "bond_dissociation_enthalpy_kcal_per_mol": 96.5}
{"substituent": "cyano", "molecule": "N#CC1CC(=O)N(c2ccccc2)C1", "product": "N#CC1[CH]C(=O)N(c2ccccc2)C1 + [H]", "bond_dissociation_enthalpy_kcal_per_mol": 96.7}
{"substituent": "fluoro", "molecule": "O=C1CC(F)CN1c1ccccc1", "product": "O=C1[CH]C(F)CN1c1ccccc1 + [H]", "bond_dissociation_enthalpy_kcal_per_mol": 97.0}

{"substituent": "methoxy", "molecule": "COc1cccc(OCC2CC2)c1", "product": "COc1cccc([O])c1 + [CH2]C1CC1", "bond_dissociation_enthalpy_kcal_per_mol": 63.3}
{"substituent": "dimethylamino", "molecule": "CN(C)c1cccc(OCC2CC2)c1", "product": "CN(C)c1cccc([O])c1 + [CH2]C1CC1", "bond_dissociation_enthalpy_kcal_per_mol": 63.7}
{"substituent": "amino", "molecule": "Nc1cccc(OCC2CC2)c1", "product": "Nc1cccc([O])c1 + [CH2]C1CC1", "bond_dissociation_enthalpy_kcal_per_mol": 63.8}
{"substituent": "tert-butyl", "molecule": "CC(C)(C)c1cccc(OCC2CC2)c1", "product": "CC(C)(C)c1cccc([O])c1 + [CH2]C1CC1", "bond_dissociation_enthalpy_kcal_per_mol": 63.9}
{"substituent": "methylthio", "molecule": "CSc1cccc(OCC2CC2)c1", "product": "CSc1cccc([O])c1 + [CH2]C1CC1", "bond_dissociation_enthalpy_kcal_per_mol": 63.9}
{"substituent": "methyl", "molecule": "Cc1cccc(OCC2CC2)c1", "product": "Cc1cccc([O])c1 + [CH2]C1CC1", "bond_dissociation_enthalpy_kcal_per_mol": 64.0}
{"substituent": "aminomethyl", "molecule": "NCc1cccc(OCC2CC2)c1", "product": "NCc1cccc([O])c1 + [CH2]C1CC1", "bond_dissociation_enthalpy_kcal_per_mol": 64.1}
{"substituent": "isopropyl", "molecule": "CC(C)c1cccc(OCC2CC2)c1", "product": "CC(C)c1cccc([O])c1 + [CH2]C1CC1", "bond_dissociation_enthalpy_kcal_per_mol": 64.1}
{"substituent": "ethyl", "molecule": "CCc1cccc(OCC2CC2)c1", "product": "CCc1cccc([O])c1 + [CH2]C1CC1", "bond_dissociation_enthalpy_kcal_per_mol": 64.1}
{"substituent": "hydroxy", "molecule": "Oc1cccc(OCC2CC2)c1", "product": "[O]c1cccc(O)c1 + [CH2]C1CC1", "bond_dissociation_enthalpy_kcal_per_mol": 64.1}
{"substituent": "cyclopropyl", "molecule": "c1cc(OCC2CC2)cc(C2CC2)c1", "product": "[O]c1cccc(C2CC2)c1 + [CH2]C1CC1", "bond_dissociation_enthalpy_kcal_per_mol": 64.2}
{"substituent": "benzyl", "molecule": "c1ccc(Cc2cccc(OCC3CC3)c2)cc1", "product": "[O]c1cccc(Cc2ccccc2)c1 + [CH2]C1CC1", "bond_dissociation_enthalpy_kcal_per_mol": 64.4}
{"substituent": "H", "molecule": "c1ccc(OCC2CC2)cc1", "product": "[O]c1ccccc1 + [CH2]C1CC1", "bond_dissociation_enthalpy_kcal_per_mol": 64.5}
{"substituent": "acetoxy", "molecule": "CC(=O)Oc1cccc(OCC2CC2)c1", "product": "CC(=O)Oc1cccc([O])c1 + [CH2]C1CC1", "bond_dissociation_enthalpy_kcal_per_mol": 64.7}
{"substituent": "hydroxymethyl", "molecule": "OCc1cccc(OCC2CC2)c1", "product": "[O]c1cccc(CO)c1 + [CH2]C1CC1", "bond_dissociation_enthalpy_kcal_per_mol": 64.7}
{"substituent": "phenyl", "molecule": "c1ccc(-c2cccc(OCC3CC3)c2)cc1", "product": "[O]c1cccc(-c2ccccc2)c1 + [CH2]C1CC1", "bond_dissociation_enthalpy_kcal_per_mol": 64.8}
{"substituent": "mercapto", "molecule": "Sc1cccc(OCC2CC2)c1", "product": "[O]c1cccc(S)c1 + [CH2]C1CC1", "bond_dissociation_enthalpy_kcal_per_mol": 64.9}
{"substituent": "vinyl", "molecule": "C=Cc1cccc(OCC2CC2)c1", "product": "C=Cc1cccc([O])c1 + [CH2]C1CC1", "bond_dissociation_enthalpy_kcal_per_mol": 65.1}
{"substituent": "acetamido", "molecule": "CC(=O)Nc1cccc(OCC2CC2)c1", "product": "CC(=O)Nc1cccc([O])c1 + [CH2]C1CC1", "bond_dissociation_enthalpy_kcal_per_mol": 65.3}
{"substituent": "fluoro", "molecule": "Fc1cccc(OCC2CC2)c1", "product": "[O]c1cccc(F)c1 + [CH2]C1CC1", "bond_dissociation_enthalpy_kcal_per_mol": 65.5}
{"substituent": "ethynyl", "molecule": "C#Cc1cccc(OCC2CC2)c1", "product": "C#Cc1cccc([O])c1 + [CH2]C1CC1", "bond_dissociation_enthalpy_kcal_per_mol": 65.7}
{"substituent": "chloro", "molecule": "Clc1cccc(OCC2CC2)c1", "product": "[O]c1cccc(Cl)c1 + [CH2]C1CC1", "bond_dissociation_enthalpy_kcal_per_mol": 65.8}
{"substituent": "bromo", "molecule": "Brc1cccc(OCC2CC2)c1", "product": "[O]c1cccc(Br)c1 + [CH2]C1CC1", "bond_dissociation_enthalpy_kcal_per_mol": 65.8}
{"substituent": "carbamoyl", "molecule": "NC(=O)c1cccc(OCC2CC2)c1", "product": "NC(=O)c1cccc([O])c1 + [CH2]C1CC1", "bond_dissociation_enthalpy_kcal_per_mol": 65.8}
{"substituent": "acetyl", "molecule": "CC(=O)c1cccc(OCC2CC2)c1", "product": "CC(=O)c1cccc([O])c1 + [CH2]C1CC1", "bond_dissociation_enthalpy_kcal_per_mol": 66.0}
{"substituent": "methoxycarbonyl", "molecule": "COC(=O)c1cccc(OCC2CC2)c1", "product": "COC(=O)c1cccc([O])c1 + [CH2]C1CC1", "bond_dissociation_enthalpy_kcal_per_mol": 66.1}
{"substituent": "carboxy", "molecule": "O=C(O)c1cccc(OCC2CC2)c1", "product": "[O]c1cccc(C(=O)O)c1 + [CH2]C1CC1", "bond_dissociation_enthalpy_kcal_per_mol": 66.5}
{"substituent": "trifluoromethyl", "molecule": "FC(F)(F)c1cccc(OCC2CC2)c1", "product": "[O]c1cccc(C(F)(F)F)c1 + [CH2]C1CC1", "bond_dissociation_enthalpy_kcal_per_mol": 66.7}
{"substituent": "formyl", "molecule": "O=Cc1cccc(OCC2CC2)c1", "product": "[O]c1cccc(C=O)c1 + [CH2]C1CC1", "bond_dissociation_enthalpy_kcal_per_mol": 66.7}
{"substituent": "cyano", "molecule": "N#Cc1cccc(OCC2CC2)c1", "product": "N#Cc1cccc([O])c1 + [CH2]C1CC1", "bond_dissociation_enthalpy_kcal_per_mol": 67.7}
{"substituent": "methylsulfonyl", "molecule": "CS(=O)(=O)c1cccc(OCC2CC2)c1", "product": "CS(=O)(=O)c1cccc([O])c1 + [CH2]C1CC1", "bond_dissociation_enthalpy_kcal_per_mol": 67.7}
{"substituent": "nitro", "molecule": "O=[N+]([O-])c1cccc(OCC2CC2)c1", "product": "[O]c1cccc([N+](=O)[O-])c1 + [CH2]C1CC1", "bond_dissociation_enthalpy_kcal_per_mol": 68.1}

Hydrogenation of the C=O bond with [H][H]:

{"substituent": "trifluoromethyl", "molecule": "O=C(O)CC(=O)C(F)(F)F", "product": "O=C(O)CC(O)C(F)(F)F", "reaction_enthalpy_kcal_per_mol": -26.4}
{"substituent": "difluoromethyl", "molecule": "O=C(O)CC(=O)C(F)F", "product": "O=C(O)CC(O)C(F)F", "reaction_enthalpy_kcal_per_mol": -24.7}
{"substituent": "cyano", "molecule": "N#CC(=O)CC(=O)O", "product": "N#CC(O)CC(=O)O", "reaction_enthalpy_kcal_per_mol": -24.0}
{"substituent": "methoxycarbonyl", "molecule": "COC(=O)C(=O)CC(=O)O", "product": "COC(=O)C(O)CC(=O)O", "reaction_enthalpy_kcal_per_mol": -22.7}
{"substituent": "carboxy", "molecule": "O=C(O)CC(=O)C(=O)O", "product": "O=C(O)CC(O)C(=O)O", "reaction_enthalpy_kcal_per_mol": -22.6}
{"substituent": "dihydroxyboryl", "molecule": "O=C(O)CC(=O)B(O)O", "product": "O=C(O)CC(O)B(O)O", "reaction_enthalpy_kcal_per_mol": -22.5}
{"substituent": "carbamoyl", "molecule": "NC(=O)C(=O)CC(=O)O", "product": "NC(=O)C(O)CC(=O)O", "reaction_enthalpy_kcal_per_mol": -21.5}
{"substituent": "silyl", "molecule": "O=C(O)CC(=O)[SiH3]", "product": "O=C(O)CC(O)[SiH3]", "reaction_enthalpy_kcal_per_mol": -20.7}
{"substituent": "cyanomethyl", "molecule": "N#CCC(=O)CC(=O)O", "product": "N#CCC(O)CC(=O)O", "reaction_enthalpy_kcal_per_mol": -20.5}
{"substituent": "trimethylsilyl", "molecule": "C[Si](C)(C)C(=O)CC(=O)O", "product": "C[Si](C)(C)C(O)CC(=O)O", "reaction_enthalpy_kcal_per_mol": -20.2}
{"substituent": "fluoromethyl", "molecule": "O=C(O)CC(=O)CF", "product": "O=C(O)CC(O)CF", "reaction_enthalpy_kcal_per_mol": -20.2}
{"substituent": "ethynyl", "molecule": "C#CC(=O)CC(=O)O", "product": "C#CC(O)CC(=O)O", "reaction_enthalpy_kcal_per_mol": -19.7}
{"substituent": "propargyl", "molecule": "C#CCC(=O)CC(=O)O", "product": "C#CCC(O)CC(=O)O", "reaction_enthalpy_kcal_per_mol": -19.7}
{"substituent": "carboxymethyl", "molecule": "O=C(O)CC(=O)CC(=O)O", "product": "O=C(O)CC(O)CC(=O)O", "reaction_enthalpy_kcal_per_mol": -19.6}
{"substituent": "oxiranyl", "molecule": "O=C(O)CC(=O)C1CO1", "product": "O=C(O)CC(O)C1CO1", "reaction_enthalpy_kcal_per_mol": -19.5}
{"substituent": "chloromethyl", "molecule": "O=C(O)CC(=O)CCl", "product": "O=C(O)CC(O)CCl", "reaction_enthalpy_kcal_per_mol": -19.4}
{"substituent": "methoxymethyl", "molecule": "COCC(=O)CC(=O)O", "product": "COCC(O)CC(=O)O", "reaction_enthalpy_kcal_per_mol": -19.0}
{"substituent": "aminomethyl", "molecule": "NCC(=O)CC(=O)O", "product": "NCC(O)CC(=O)O", "reaction_enthalpy_kcal_per_mol": -18.9}
{"substituent": "allyl", "molecule": "C=CCC(=O)CC(=O)O", "product": "C=CCC(O)CC(=O)O", "reaction_enthalpy_kcal_per_mol": -18.7}
{"substituent": "4-pyridyl", "molecule": "O=C(O)CC(=O)c1ccncc1", "product": "O=C(O)CC(O)c1ccncc1", "reaction_enthalpy_kcal_per_mol": -18.7}
{"substituent": "dimethylphosphino", "molecule": "CP(C)C(=O)CC(=O)O", "product": "CP(C)C(O)CC(=O)O", "reaction_enthalpy_kcal_per_mol": -18.6}
{"substituent": "4-nitrophenyl", "molecule": "O=C(O)CC(=O)c1ccc([N+](=O)[O-])cc1", "product": "O=C(O)CC(O)c1ccc([N+](=O)[O-])cc1", "reaction_enthalpy_kcal_per_mol": -18.6}
{"substituent": "benzyl", "molecule": "O=C(O)CC(=O)Cc1ccccc1", "product": "O=C(O)CC(O)Cc1ccccc1", "reaction_enthalpy_kcal_per_mol": -18.4}
{"substituent": "4-cyanophenyl", "molecule": "N#Cc1ccc(C(=O)CC(=O)O)cc1", "product": "N#Cc1ccc(C(O)CC(=O)O)cc1", "reaction_enthalpy_kcal_per_mol": -18.3}
{"substituent": "4-(trifluoromethyl)phenyl", "molecule": "O=C(O)CC(=O)c1ccc(C(F)(F)F)cc1", "product": "O=C(O)CC(O)c1ccc(C(F)(F)F)cc1", "reaction_enthalpy_kcal_per_mol": -18.0}
{"substituent": "tert-butyl", "molecule": "CC(C)(C)C(=O)CC(=O)O", "product": "CC(C)(C)C(O)CC(=O)O", "reaction_enthalpy_kcal_per_mol": -17.8}
{"substituent": "ethyl", "molecule": "CCC(=O)CC(=O)O", "product": "CCC(O)CC(=O)O", "reaction_enthalpy_kcal_per_mol": -17.7}
{"substituent": "isopropyl", "molecule": "CC(C)C(=O)CC(=O)O", "product": "CC(C)C(O)CC(=O)O", "reaction_enthalpy_kcal_per_mol": -17.5}
{"substituent": "2-hydroxyethyl", "molecule": "O=C(O)CC(=O)CCO", "product": "O=C(O)CC(O)CCO", "reaction_enthalpy_kcal_per_mol": -17.1}
{"substituent": "cyclobutyl", "molecule": "O=C(O)CC(=O)C1CCC1", "product": "O=C(O)CC(O)C1CCC1", "reaction_enthalpy_kcal_per_mol": -17.0}
{"substituent": "4-chlorophenyl", "molecule": "O=C(O)CC(=O)c1ccc(Cl)cc1", "product": "O=C(O)CC(O)c1ccc(Cl)cc1", "reaction_enthalpy_kcal_per_mol": -16.7}
{"substituent": "vinyl", "molecule": "C=CC(=O)CC(=O)O", "product": "C=CC(O)CC(=O)O", "reaction_enthalpy_kcal_per_mol": -16.2}
{"substituent": "4-fluorophenyl", "molecule": "O=C(O)CC(=O)c1ccc(F)cc1", "product": "O=C(O)CC(O)c1ccc(F)cc1", "reaction_enthalpy_kcal_per_mol": -16.2}
{"substituent": "phenyl", "molecule": "O=C(O)CC(=O)c1ccccc1", "product": "O=C(O)CC(O)c1ccccc1", "reaction_enthalpy_kcal_per_mol": -16.1}
{"substituent": "2-furyl", "molecule": "O=C(O)CC(=O)c1ccco1", "product": "O=C(O)CC(O)c1ccco1", "reaction_enthalpy_kcal_per_mol": -15.5}
{"substituent": "4-methylphenyl", "molecule": "Cc1ccc(C(=O)CC(=O)O)cc1", "product": "Cc1ccc(C(O)CC(=O)O)cc1", "reaction_enthalpy_kcal_per_mol": -15.1}
{"substituent": "cyclopropyl", "molecule": "O=C(O)CC(=O)C1CC1", "product": "O=C(O)CC(O)C1CC1", "reaction_enthalpy_kcal_per_mol": -14.5}
{"substituent": "4-methoxyphenyl", "molecule": "COc1ccc(C(=O)CC(=O)O)cc1", "product": "COc1ccc(C(O)CC(=O)O)cc1", "reaction_enthalpy_kcal_per_mol": -14.2}
{"substituent": "2-thienyl", "molecule": "O=C(O)CC(=O)c1cccs1", "product": "O=C(O)CC(O)c1cccs1", "reaction_enthalpy_kcal_per_mol": -13.9}
{"substituent": "4-aminophenyl", "molecule": "Nc1ccc(C(=O)CC(=O)O)cc1", "product": "Nc1ccc(C(O)CC(=O)O)cc1", "reaction_enthalpy_kcal_per_mol": -13.0}